Isomers, calculated (gas phase, 298.15 K):

C13H20N2S (±0.3 kcal/mol):

isomer                                ΔH relative to the lowest isomer listed (kcal/mol)
Cc1cncc2c1NC[C@@H](S)[C@H]2C(C)(C)C   4.5
Cc1cncc2c1NC[C@@H](S)[C@@H]2C(C)(C)C  0.0

C11H16NOP (±0.2 kcal/mol):

isomer                            ΔH relative to the lowest isomer listed (kcal/mol)
Cc1ccc([P@@](C)[C@@H](C)C=O)nc1C  0.3
Cc1ccc([P@@](C)[C@H](C)C=O)nc1C   0.0

C5H8F2N2O (±0.2 kcal/mol):

isomer                       ΔH relative to the lowest isomer listed (kcal/mol)
NC[C@@H]1NC(=O)[C@H]1C(F)F   0.0
NC[C@@H]1NC(=O)[C@@H]1C(F)F  1.9

C6H11NO (±0.18 kcal/mol):

isomer                   ΔH relative to the lowest isomer listed (kcal/mol)
CO[C@@H]1C[C@H]1/C=C\N   0.0
CO[C@@H]1C[C@@H]1/C=C\N  1.1
CO[C@@H]1C[C@H]1/C=C/N   1.3
CO[C@@H]1C[C@@H]1/C=C/N  1.3

C13H16BrN (±0.2 kcal/mol):

isomer                                  ΔH relative to the lowest isomer listed (kcal/mol)
Br[C@@]12CC[C@@H]1[C@@H](NCc1ccccc1)C2  0.5
Br[C@@]12CC[C@@H]1[C@H](NCc1ccccc1)C2   0.0
Br[C@@]12CC[C@H]1[C@H](NCc1ccccc1)C2    42.3

C12H12O4 (±0.3 kcal/mol):

isomer                         ΔH relative to the lowest isomer listed (kcal/mol)
O=C(/C=C(\O)C(=O)O)CCc1ccccc1  0.0
O=C(/C=C(/O)C(=O)O)CCc1ccccc1  0.6

C8H14N2O2Si (±0.6 kcal/mol):

isomer                          ΔH relative to the lowest isomer listed (kcal/mol)
COC(=O)c1cc([Si](C)(C)C)n[nH]1  25.6
C[Si](C)(C)c1cc(CC(=O)O)n[nH]1  14.9
C[Si](C)(C)NC(=O)Nc1ccco1       0.0
C[Si](C)(C)CC(=O)O/N=C\CC#N     58.5
C[Si](C)(C)c1cc(CC(=O)O)[nH]n1  16.1

C10H14ClN5OS (±0.8 kcal/mol):

isomer                                 ΔH relative to the lowest isomer listed (kcal/mol)
CCc1nc(Cl)n(COc2nc(N(C)C)cs2)n1        0.0
CC[C@@H](O)n1nnc(CNc2ccc(Cl)[nH]2)c1S  7.8